Distorted molecules, calculated positions (Å) and forces (kcal/mol/Å, ±0.2). Atoms in the order of the SMILES, hydrogens last

# C=CCCC(=O)c1ccc(C)cc1

Energy above the relaxed shape: 8.6 kcal/mol

atom	x (Å)	y (Å)	z (Å)	Fx (kcal/mol/Å)	Fy (kcal/mol/Å)	Fz (kcal/mol/Å)
C1	1.793	-2.398	3.929	81.7	116.0	-33.7
C2	1.958	-2.016	2.663	2.7	3.5	0.0
C3	1.323	-2.705	1.494	-0.4	-0.2	0.7
C4	0.322	-1.815	0.763	-0.4	-0.4	0.8
C5	0.974	-0.673	0.012	1.1	0.3	-0.4
O6	2.184	-0.582	-0.064	-0.8	0.0	0.0
C7	0.095	0.333	-0.654	-0.2	0.1	0.0
C8	-1.297	0.243	-0.635	0.5	-0.1	0.1
C9	-2.072	1.201	-1.278	-0.5	0.1	-0.2
C10	-1.480	2.266	-1.953	0.2	-0.3	0.1
C11	-2.315	3.280	-2.679	-0.5	0.5	0.1
C12	-0.085	2.353	-1.963	0.3	0.5	-0.2
C13	0.693	1.401	-1.326	0.2	-0.1	0.0
H14	1.260	-3.156	4.151	-84.9	-120.6	35.4
H15	2.264	-1.867	4.744	1.1	1.7	-1.4
H16	2.574	-1.154	2.437	-0.4	-0.3	-0.7
H17	0.810	-3.602	1.842	-0.1	0.0	-0.3
H18	2.094	-3.013	0.788	0.3	0.0	-0.1
H19	-0.408	-1.407	1.467	0.3	-0.1	-0.4
H20	-0.247	-2.401	0.035	-0.1	0.1	0.1
H21	-1.786	-0.570	-0.119	-0.2	-0.1	0.1
H22	-3.151	1.120	-1.255	0.1	0.1	0.0
H23	-1.859	4.268	-2.638	-0.1	-0.4	0.0
H24	-3.315	3.344	-2.253	0.3	0.0	-0.1
H25	-2.419	3.008	-3.730	0.0	0.1	0.0
H26	0.391	3.180	-2.476	-0.2	-0.3	0.1
H27	1.771	1.465	-1.334	0.0	-0.1	0.0

# CSCO[SiH2]Cc1ccccc1

Energy above the relaxed shape: 264.0 kcal/mol

atom	x (Å)	y (Å)	z (Å)	Fx (kcal/mol/Å)	Fy (kcal/mol/Å)	Fz (kcal/mol/Å)
C1	-2.148	-0.549	1.717	-161.9	-34.7	125.6
S2	-2.667	0.751	0.813	-45.1	31.7	-90.1
C3	-3.033	-0.380	-1.039	176.0	269.4	-15.5
O4	-1.694	-0.728	-1.286	-46.6	-6.9	-5.3
Si5	-0.795	0.303	-2.140	71.1	-70.6	-100.3
C6	0.429	1.227	-1.264	52.3	117.6	89.7
C7	1.286	0.562	-0.074	-100.0	81.4	-30.6
C8	2.382	-0.033	-0.467	15.0	19.2	-273.8
C9	3.088	-0.831	0.166	96.5	-77.1	239.0
C10	2.708	-0.619	1.731	294.5	-237.0	-162.0
C11	1.670	-0.052	1.999	50.4	-84.9	232.0
C12	1.019	0.622	1.296	-256.3	229.6	-321.6
H13	-2.352	-0.232	2.809	44.0	-3.6	-28.8
H14	-3.108	-1.310	1.936	48.6	27.0	-30.9
H15	-1.386	-1.107	1.431	87.7	-48.0	-17.7
H16	-3.496	0.402	-1.721	15.9	-25.9	17.0
H17	-3.535	-1.093	-0.844	-151.4	-212.1	63.6
H18	0.186	-0.759	-3.087	-32.9	29.4	31.4
H19	-1.407	0.995	-3.298	-13.7	7.8	16.0
H20	1.268	1.991	-1.938	-66.2	-56.5	40.7
H21	-0.272	1.975	-0.594	35.5	-24.4	-39.8
H22	2.678	-0.100	-1.787	-28.6	15.0	82.5
H23	3.983	-1.439	-0.026	-16.2	12.4	-8.9
H24	3.366	-1.379	2.277	-31.1	39.6	4.7
H25	1.498	0.033	2.930	-35.6	3.6	161.9
H26	0.135	1.215	1.475	-1.8	-2.1	21.2